## Geometry and vibrations of CC(C)c1cc(C#N)ncc1/N=N/C1(P(C)C)CC1, C14H19N4P, calculated (gas phase, Å, at the energy minimum)

Frequencies (harmonic, cm-1): 14, 41, 51, 56, 61, 104, 110, 121, 126, 159, 181, 199, 201, 212, 224, 242, 247, 271, 282, 305, 324, 334, 343, 362, 414, 448, 482, 500, 526, 531, 557, 610, 666, 676, 698, 730, 736, 783, 792, 827, 845, 850, 883, 893, 903, 911, 916, 935, 947, 956, 970, 978, 980, 999, 1059, 1092, 1099, 1117, 1150, 1198, 1206, 1212, 1240, 1259, 1278, 1286, 1311, 1312, 1326, 1342, 1375, 1395, 1404, 1426, 1448, 1463, 1472, 1475, 1481, 1484, 1493, 1497, 1504, 1514, 1520, 1540, 1598, 1633, 2286, 3032, 3033, 3034, 3037, 3057, 3109, 3114, 3120, 3122, 3124, 3125, 3126, 3126, 3140, 3142, 3197, 3217, 3235, 3245
Zero-point energy: 809.5 kJ/mol
Entropy at 298.15 K (vibrations below 60 cm^-1 counted as 60): 619.5 J/(mol K)
Rotational constants (GHz): 0.561, 0.187, 0.154

38
CC(C)c1cc(C#N)ncc1/N=N/C1(P(C)C)CC1 C14H19N4P
C -1.04 0.18 -0.57
N -6.27 0.96 -0.77
H 1.50 3.54 0.20
C 3.00 -0.62 0.00
H 2.37 -0.07 -2.02
C -5.12 0.83 -0.74
H 4.01 0.61 -1.54
H -3.07 -3.54 -0.31
H -0.36 -2.34 -1.06
P 3.34 2.07 0.91
H 2.95 4.45 0.70
H -1.74 -2.58 1.65
N 0.37 -0.01 -0.55
H 2.77 2.87 3.12
H -0.15 -1.85 1.35
H -0.96 2.32 -0.72
H 1.36 2.11 2.35
C 3.07 0.19 -1.24
N 0.98 0.92 0.01
C -2.20 -3.43 -0.96
C -3.23 -0.71 -0.63
H -2.55 -3.23 -1.97
C -1.27 -2.33 -0.46
C -0.86 -2.60 1.00
C 2.59 3.57 0.16
C 2.42 0.78 0.01
C -1.86 -0.95 -0.57
C -3.70 0.60 -0.69
H 3.91 -0.77 0.57
C 2.44 2.04 2.50
H -1.68 -4.38 -0.96
H -3.94 -1.53 -0.62
H 2.66 1.11 3.03
H 2.91 3.66 -0.88
H 2.27 -1.42 0.04
H -0.40 -3.58 1.08
C -1.61 1.46 -0.67
N -2.91 1.68 -0.73